Tautomeric equilibria (calculated, isolated molecules, 298.15 K, ±2 kJ/mol):

tautomer A: tautomer B | ΔH (A to B) (kJ/mol) | ΔG (A to B) (kJ/mol)
CC(C)=C1CCC(C(F)(F)F)C1=O: C=C(C)C1CCC(C(F)(F)F)C1=O | 19.6 | 22.9
C=C(C)C1=C(O)C(C(F)(F)F)CC1: C=C(C)C1CCC(C(F)(F)F)C1=O | -18.5 | -19.6
CC(C)=C1CCC(C(F)(F)F)=C1O: C=C(C)C1CCC(C(F)(F)F)C1=O | -14.9 | -10.7
C=C(C)C1CCC(C(F)(F)F)=C1O: C=C(C)C1CCC(C(F)(F)F)C1=O | -31.7 | -31.6